Tautomers, calculated (gas phase, 298.15 K, machine-learned potential, ±2 kJ/mol)

tautomer A             tautomer B             ΔH (A to B) (kJ/mol)  ΔG (A to B) (kJ/mol)
C=C(O)OCNS(=O)(=O)CCl  CC(=O)OCNS(=O)(=O)CCl  -119.8                -121.7